Computed forces (±0.00018 hartree/bohr), one bond to hydrogen stretched or pressed. Atoms in the order of the SMILES, hydrogens last

molecule,bond,relaxed length (bohr),length (bohr),"force on H, away from its neighbour (hartree/bohr)",energy above the relaxed shape (hartree)
COc1ccc(N(CCO)C(=O)O)cc1,C5–H20,2.044,2.656,-0.0930,0.0382
N#C[C@](O)(C[C@H]1CO1)c1ccc([N+](=O)[O-])cc1,C5–H19,2.062,2.681,-0.0867,0.0362